# Isomers (calculated, isolated molecules, 298.15 K)

## C13H24N2O (±0.7 kcal/mol)

isomer: enthalpy above the lowest of these (kcal/mol)
CC(=O)N[C@@H]1CCNCC[C@H]2CCCC[C@H]21: 1.2
C1CC[C@@H](O[C@@H]2CN[C@H]3CCC[C@H]32)CNC1: 30.8
CN(C)[C@@H]1CCCC[C@@]2(C(N)=O)CC[C@H]2C1: 22.5
C[C@@H]1CC[C@@H](/N=C/C2(CO)CCNCC2)C1: 23.4
C1CNC[C@@H](O[C@@]23CCCC[C@H]2CCN3)C1: 16.4
C1CC[C@@H]2[C@H]3OCNC[C@@H]3CCC[C@@H]2NC1: 25.1
CC[C@@H](CCO)[C@@H]1CC[C@@H](C#N)CC[C@@H]1N: 20.1
CO[C@@H]1C[C@@H]2CCC[C@]2(N[C@@H]2CCNC2)C1: 32.8
C[C@@]1(O)[C@H](CN[C@@H]2CC[C@@H]3CCC[C@H]32)[C@@H]1N: 40.7
CC(C)(C)[C@@H]1CNC[C@@]2(/C=N/O)CCC[C@@H]12: 49.2
CC(=O)N[C@@]1(C)CCCC[C@@H]2CNCC[C@H]21: 0.0
OCC[C@@H]1N[C@@H]2CCC[C@@H]2[C@@H]2CNCC[C@H]21: 12.5

## C9H10O3 (±0.2 kcal/mol)

C#CC/C=C\C(=O)OC[C@@H]1CO1: 2.1
C#CC/C=C/C(=O)OC[C@@H]1CO1: 0.0

## C15H22O3S (±0.3 kcal/mol)

C#C[C@@H](O)Cc1cc([C@@H](O)C[C@@H](C)OCC)c(C)s1: 0.0
C#C[C@@H](O)Cc1cc([C@@H](O)C[C@H](C)OCC)c(C)s1: 1.0
C#C[C@@H](O)Cc1cc([C@H](O)C[C@H](C)OCC)c(C)s1: 2.2
C#C[C@@H](O)Cc1cc([C@H](O)C[C@@H](C)OCC)c(C)s1: 1.2

## C15H22N8O (±0.3 kcal/mol)

CC(=O)[C@@H]1NC[C@@](C#CN2CCCCCC2)(/N=C\n2cnnn2)N1: 2.1
CC(=O)[C@@H]1NC[C@@](C#CN2CCCCCC2)(/N=C/n2cnnn2)N1: 0.2
CC(=O)[C@@H]1NC[C@](C#CN2CCCCCC2)(/N=C\n2cnnn2)N1: 2.7
CC(=O)[C@@H]1NC[C@](C#CN2CCCCCC2)(/N=C/n2cnnn2)N1: 0.0